Isomers, calculated (isolated molecules, 298.15 K, from a machine-learned potential, ±0.4 kcal/mol):

C5H8BNO3

| isomer | relative enthalpy (kcal/mol) |
| --- | --- |
| C=C[C@H]1C(=O)N[C@@H]1B(O)O | 22.5 |
| C#CCN(C=O)CB(O)O | 40.3 |
| C#CC[C@H](CB(O)O)N=O | 89.6 |
| COc1ccc(B(O)O)[nH]1 | 9.8 |
| OCc1ccc(B(O)O)[nH]1 | 1.2 |
| Cc1nc(B(O)O)c(C)o1 | 0.0 |
| N#C[C@H](CC=O)CB(O)O | 10.9 |
| N#CC[C@H](C=O)CB(O)O | 9.9 |

C8H12S

| isomer | relative enthalpy (kcal/mol) |
| --- | --- |
| CC(C)(C)c1cccs1 (2-tert-butylthiophene) | 0.0 |
| S/C=C\[C@H]1C[C@@H]1C1CC1 | 54.4 |